**Calculated isomers (isolated molecules, 298.15 K)**

C11H8F6O (±0.03 eV)

isomer,enthalpy above the lowest of these (eV)
FC(F)(F)/C=C/OCc1ccc(C(F)(F)F)cc1,0.289
FC(F)(F)O[C@@H]1C[C@H]1c1ccc(C(F)(F)F)cc1,0.246
O[C@@H](/C=C/C(F)(F)F)c1ccc(C(F)(F)F)cc1,0.000

C7H12N2O3 (±0.01 eV)

isomer,enthalpy above the lowest of these (eV)
CC(=O)N[C@@H]1C[C@@H](CN)OC1=O,0.019
CC(=O)N[C@@H]1C[C@H](CN)OC1=O,0.000

C11H18N2OSSi (±0.011 eV)

isomer,enthalpy above the lowest of these (eV)
C#Cc1scnc1[C@@H](CO)[C@@H](N)[Si](C)(C)C,0.000
C#Cc1scnc1[C@@H](CO)[C@H](N)[Si](C)(C)C,0.053

C2H7PSi (±0.006 eV)

isomer,enthalpy above the lowest of these (eV)
[SiH3]/C=C/P,0.000
[SiH3]/C=C\P,0.063

C11H12O3 (±0.01 eV)

isomer,enthalpy above the lowest of these (eV)
C=CC[C@@H](O)/C=C\C(=O)c1ccco1,0.030
C=CC[C@@H](O)/C=C/C(=O)c1ccco1,0.000

C8H15ClF2N2S2 (±0.011 eV)

isomer,enthalpy above the lowest of these (eV)
CN(C)[C@@]1(C(F)F)CSCS[C@@]1(Cl)CN,0.000
CN(C)[C@@]1(C(F)F)CSCS[C@]1(Cl)CN,0.027

C7H12O2 (±0.008 eV)

isomer,enthalpy above the lowest of these (eV)
CO/C=C\[C@@H]1C[C@@H]1CO,0.000
CO/C=C\[C@@H]1C[C@H]1CO,0.015
CO/C=C/[C@@H]1C[C@H]1CO,0.025
CO/C=C/[C@@H]1C[C@@H]1CO,0.008

C9H17N3O2 (±0.01 eV)

isomer,enthalpy above the lowest of these (eV)
C[C@@H](CNN)[C@H](O)Cc1coc(N)c1,0.000
C[C@@H](CNN)[C@@H](O)Cc1coc(N)c1,0.060